A distorted molecule, computed positions (Å), relaxed positions (Å), forces (eV/Å, ±0.009) and work on the way back, half of force times distance (eV). Atoms in the order of the SMILES, hydrogens last

FC(F)(F)[C@H]1C=C[C@@H](Cl)C=C1:

atom x y z x0 y0 z0 Fx Fy Fz work
F1 2.09 -0.71 0.90 2.17 -0.84 0.73 7.31 -8.81 -10.81 1.78
C2 1.34 -0.15 1.53 1.45 -0.12 1.59 -5.33 5.31 12.63 0.17
F3 2.19 0.79 2.07 2.20 0.93 1.96 -1.10 2.90 0.70 0.16
F4 1.17 -0.93 2.73 1.25 -0.87 2.68 -0.74 -0.22 -0.49 -0.02
C5 -0.02 0.31 1.18 0.13 0.34 0.99 3.77 -1.67 -8.17 1.03
C6 0.44 1.34 -0.06 0.37 1.23 -0.18 -3.50 -3.27 -5.38 0.63
C7 -0.02 0.93 -1.49 -0.16 1.02 -1.39 -0.99 4.60 4.28 0.49
C8 -1.15 -0.05 -1.75 -1.04 -0.14 -1.69 10.80 -5.40 4.36 0.97
Cl9 -0.34 -1.06 -3.08 -0.28 -1.10 -3.04 -0.91 0.25 -0.16 -0.04
C10 -1.12 -1.20 -0.47 -1.26 -1.05 -0.53 -5.84 -1.18 -9.44 0.60
C11 -0.83 -0.94 0.69 -0.74 -0.84 0.67 1.87 2.07 11.18 0.08
H12 -0.34 0.95 1.83 -0.33 0.92 1.80 -2.36 2.84 4.37 -0.12
H13 1.04 2.26 -0.01 1.00 2.10 -0.02 -0.19 -0.81 0.55 0.07
H14 -0.01 1.80 -2.27 0.05 1.70 -2.20 0.64 -1.82 1.33 0.16
H15 -2.06 0.12 -1.96 -1.98 0.19 -2.12 -6.65 1.96 -1.87 -0.05
H16 -1.90 -2.09 -0.61 -1.89 -1.91 -0.71 2.07 1.77 -0.26 0.18
H17 -1.17 -1.61 1.66 -0.94 -1.53 1.48 1.15 1.48 -2.83 0.45

Sum of the work: 6.53 eV. Energy above the relaxed shape: 6.75 eV